Calculated positions (Å), relaxed molecules. Atoms in the order of the SMILES, hydrogens last

# NC(=O)[C@@H](O)/C=C\C(F)F

Bonds of each atom but hydrogen, with their lengths:
N1: C2 1.343, H11 1.004, H12 1.004
C2: N1 1.343, O3 1.219, C4 1.538
O3: C2 1.219
C4: C2 1.538, O5 1.399, C6 1.500, H13 1.095
O5: C4 1.399, H14 0.971
C6: C4 1.500, C7 1.333, H15 1.083
C7: C6 1.333, C8 1.491, H16 1.080
C8: C7 1.491, F9 1.351, F10 1.380, H17 1.088
F9: C8 1.351
F10: C8 1.380

Double bonds: C2=O3, C6=C7

Angles: N1–C2–O3 124°, N1–C2–C4 116°, O3–C2–C4 119°, C2–C4–O5 108°, C2–C4–C6 111°, O5–C4–C6 110°, C4–C6–C7 126°, C6–C7–C8 123°, C7–C8–F9 110°, C7–C8–F10 110°, F9–C8–F10 106°

| atom | x (Å) | y (Å) | z (Å) |
| --- | --- | --- | --- |
| N1 | 0.847 | 1.828 | -0.510 |
| C2 | -0.087 | 1.268 | -1.296 |
| O3 | -0.390 | 1.676 | -2.404 |
| C4 | -0.817 | 0.041 | -0.723 |
| O5 | -1.775 | -0.377 | -1.653 |
| C6 | 0.147 | -1.075 | -0.451 |
| C7 | 0.566 | -1.474 | 0.750 |
| C8 | 0.112 | -0.850 | 2.026 |
| F9 | 0.503 | -1.605 | 3.076 |
| F10 | 0.700 | 0.387 | 2.194 |
| H11 | 1.321 | 2.649 | -0.842 |
| H12 | 1.053 | 1.465 | 0.403 |
| H13 | -1.307 | 0.364 | 0.202 |
| H14 | -1.703 | 0.256 | -2.386 |
| H15 | 0.515 | -1.576 | -1.338 |
| H16 | 1.277 | -2.280 | 0.855 |
| H17 | -0.963 | -0.696 | 2.098 |

# COC(=O)/C(CCF)=N/O

Bonds of each atom but hydrogen, with their lengths:
C1: O2 1.433, H11 1.087, H12 1.087, H13 1.083
O2: C1 1.433, C3 1.329
C3: O2 1.329, O4 1.209, C5 1.493
O4: C3 1.209
C5: C3 1.493, C6 1.496, N9 1.281
C6: C5 1.496, C7 1.518, H14 1.088, H15 1.087
C7: C6 1.518, F8 1.385, H16 1.089, H17 1.089
F8: C7 1.385
N9: C5 1.281, O10 1.388
O10: N9 1.388, H18 0.959

Double bonds: C3=O4, C5=N9

Angles: C1–O2–C3 114°, O2–C3–O4 125°, O2–C3–C5 114°, O4–C3–C5 121°, C3–C5–C6 118°, C3–C5–N9 116°, C6–C5–N9 126°, C5–C6–C7 110°, C6–C7–F8 109°, C5–N9–O10 111°

| atom | x (Å) | y (Å) | z (Å) |
| --- | --- | --- | --- |
| C1 | 2.619 | -2.006 | 0.160 |
| O2 | 1.825 | -0.977 | -0.443 |
| C3 | 0.611 | -0.849 | 0.082 |
| O4 | 0.174 | -1.538 | 0.974 |
| C5 | -0.200 | 0.250 | -0.522 |
| C6 | -1.648 | 0.333 | -0.154 |
| C7 | -1.834 | 1.245 | 1.045 |
| F8 | -3.183 | 1.319 | 1.351 |
| N9 | 0.430 | 1.083 | -1.264 |
| O10 | -0.409 | 2.095 | -1.711 |
| H11 | 2.126 | -2.970 | 0.065 |
| H12 | 2.778 | -1.788 | 1.213 |
| H13 | 3.558 | -1.997 | -0.380 |
| H14 | -2.212 | 0.731 | -0.995 |
| H15 | -2.012 | -0.660 | 0.098 |
| H16 | -1.486 | 2.253 | 0.826 |
| H17 | -1.314 | 0.852 | 1.917 |
| H18 | 0.176 | 2.621 | -2.260 |

# CC#C/C(=C/F)C1CC1

Bonds of each atom but hydrogen, with their lengths:
C1: C2 1.458, H10 1.089, H11 1.088, H12 1.089
C2: C1 1.458, C3 1.209
C3: C2 1.209, C4 1.431
C4: C3 1.431, C5 1.337, C7 1.489
C5: C4 1.337, F6 1.338, H13 1.079
F6: C5 1.338
C7: C4 1.489, C8 1.500, C9 1.503, H14 1.082
C8: C7 1.500, C9 1.502, H15 1.078, H16 1.078
C9: C7 1.503, C8 1.502, H17 1.081, H18 1.079

Double bond: C4=C5
Triple bond: C2#C3

Angles: C1–C2–C3 179°, C2–C3–C4 177°, C3–C4–C5 118°, C3–C4–C7 118°, C5–C4–C7 124°, C4–C5–F6 122°, C4–C7–C8 121°, C4–C7–C9 119°, C8–C7–C9 60°, C7–C8–C9 60°, C7–C9–C8 60°

| atom | x (Å) | y (Å) | z (Å) |
| --- | --- | --- | --- |
| C1 | 3.526 | 0.712 | -0.226 |
| C2 | 2.126 | 0.520 | 0.135 |
| C3 | 0.969 | 0.361 | 0.447 |
| C4 | -0.403 | 0.120 | 0.773 |
| C5 | -0.958 | 0.852 | 1.744 |
| F6 | -2.224 | 0.667 | 2.136 |
| C7 | -1.127 | -0.948 | 0.029 |
| C8 | -2.508 | -0.705 | -0.504 |
| C9 | -1.343 | -0.779 | -1.449 |
| H10 | 3.662 | 0.616 | -1.302 |
| H11 | 3.868 | 1.701 | 0.073 |
| H12 | 4.156 | -0.029 | 0.263 |
| H13 | -0.455 | 1.635 | 2.291 |
| H14 | -0.902 | -1.953 | 0.361 |
| H15 | -3.203 | -1.529 | -0.484 |
| H16 | -2.944 | 0.264 | -0.323 |
| H17 | -0.995 | 0.144 | -1.890 |
| H18 | -1.242 | -1.652 | -2.075 |